Bond dissociation enthalpies of C=CCC(=O)NCF (computed, isolated molecules, 298.15 K, ±1.9 kJ/mol)

bond	radicals formed	bond dissociation enthalpy (kJ/mol)
C-C	[CH]=C + [CH2]C(=O)NCF	406.9
C-C	[CH2]C=C + O=[C]NCF	310.3
C-N	C=CC[C]=O + [NH]CF	402.7
C-N	C=CCC([NH])=O + [CH2]F	428.4
C-F	[CH2]NC(=O)CC=C + [F]	456.1
C-H	[CH]=CCC(=O)NCF + [H]	468.1
C-H	C=[C]CC(=O)NCF + [H]	452.9
C-H	C=C[CH]C(=O)NCF + [H]	344.7
N-H	C=CCC(=O)[N]CF + [H]	462.8
C-H	C=CCC(=O)N[CH]F + [H]	412.8